Geometry and vibrations, calculated (isolated molecules, Å, at the energy minimum)

C=CC[C@H](O)[C@@H](O)[N+](=O)[O-], C5H9NO4:

Frequencies (harmonic, cm-1): 37, 63, 76, 104, 189, 212, 273, 304, 357, 389, 428, 441, 476, 564, 636, 700, 733, 795, 859, 919, 948, 952, 982, 1023, 1059, 1100, 1124, 1182, 1240, 1274, 1297, 1319, 1327, 1351, 1388, 1408, 1429, 1461, 1464, 1492, 1615, 1697, 3028, 3053, 3105, 3143, 3151, 3159, 3241, 3740, 3773
Zero-point energy: 395 kJ/mol
Entropy at 298.15 K (vibrations below 60 cm^-1 counted as 60): 425.0 J/(mol K)
Rotational constants (GHz): 2.065, 0.886, 0.771

19
C=CC[C@H](O)[C@@H](O)[N+](=O)[O-]
H 1.62 0.84 -0.17
O 0.72 -0.38 2.00
O -0.84 -2.77 1.48
H -0.43 2.34 -2.87
H -1.06 0.33 1.20
H 1.49 -1.77 0.56
O -2.34 -2.07 0.07
C -0.15 1.83 -0.85
C 0.20 1.86 -2.13
H 0.88 1.91 1.02
H -0.61 -0.86 -1.04
H 1.12 1.41 -2.47
O 1.01 -1.80 -0.28
N -1.21 -2.10 0.53
C 0.67 1.19 0.23
H 0.26 -1.09 2.46
C -0.05 0.02 0.89
C -0.18 -1.16 -0.09
H -1.09 2.29 -0.54

N=C(Cc1ccccc1)C(F)F, C9H9F2N:

Frequencies (harmonic, cm-1): 22, 33, 67, 84, 172, 227, 262, 332, 410, 422, 494, 505, 578, 602, 629, 684, 713, 753, 843, 862, 862, 891, 939, 990, 998, 1009, 1020, 1051, 1098, 1099, 1103, 1165, 1174, 1200, 1208, 1235, 1316, 1334, 1364, 1370, 1382, 1433, 1476, 1489, 1536, 1634, 1656, 1719, 3050, 3093, 3143, 3174, 3176, 3190, 3200, 3211, 3429
Zero-point energy: 431 kJ/mol
Entropy at 298.15 K (vibrations below 60 cm^-1 counted as 60): 432.9 J/(mol K)
Rotational constants (GHz): 2.436, 0.451, 0.428

21
N=C(Cc1ccccc1)C(F)F
C 1.53 0.32 -1.17
H 0.05 1.55 1.64
H 1.86 0.03 0.91
C -2.51 -1.07 0.44
F 3.78 0.78 -0.68
C 2.96 0.23 -1.62
C 1.21 -0.39 0.14
H -3.22 -1.81 0.10
H -2.33 1.79 2.24
H -0.20 0.97 -1.53
H -0.84 -2.04 -0.49
C -0.23 -0.26 0.53
C -0.66 0.82 1.30
C -1.17 -1.20 0.10
N 0.74 0.96 -1.92
H 1.49 -1.43 0.03
H 3.12 0.75 -2.57
H -3.97 0.11 1.47
C -2.01 0.95 1.64
F 3.33 -1.07 -1.75
C -2.93 0.01 1.21

C[C@H](N)C(=O)NCC1CC1, C7H14N2O:

Frequencies (harmonic, cm-1): 39, 54, 80, 91, 196, 228, 237, 264, 299, 325, 360, 400, 484, 535, 628, 660, 756, 783, 798, 841, 852, 880, 928, 957, 960, 1023, 1036, 1052, 1055, 1082, 1123, 1136, 1156, 1198, 1204, 1229, 1235, 1290, 1323, 1364, 1370, 1376, 1408, 1436, 1476, 1483, 1502, 1505, 1520, 1566, 1661, 1738, 3034, 3038, 3053, 3108, 3112, 3144, 3146, 3149, 3157, 3231, 3246, 3509, 3594, 3597
Zero-point energy: 558 kJ/mol
Entropy at 298.15 K (vibrations below 60 cm^-1 counted as 60): 435.1 J/(mol K)
Rotational constants (GHz): 2.572, 0.713, 0.674

24
C[C@H](N)C(=O)NCC1CC1
C -3.11 -0.78 1.28
H 3.20 1.44 0.39
C -2.33 -1.06 0.02
H -0.77 0.84 2.48
H -1.52 1.35 0.96
C 0.53 0.99 -0.51
H 3.75 0.14 -0.42
H -3.62 0.17 1.34
C 1.93 0.78 -1.08
H 1.12 -0.29 -2.77
H 1.19 0.18 1.20
H 1.67 -1.32 -1.44
C -0.91 0.58 1.43
H -2.31 -2.08 -0.34
H 2.13 1.68 -1.68
H -1.12 -1.58 1.79
O -0.37 1.44 -1.20
N 0.38 0.60 0.78
H 2.85 -0.56 -2.50
C -1.61 -0.75 1.30
H -3.61 -1.60 1.76
C 1.89 -0.42 -2.01
N 2.92 0.56 -0.03
H -2.31 -0.30 -0.74

O=S(=O)(CC1CC1)NCBr, C5H10BrNO2S:

Frequencies (harmonic, cm-1): 54, 61, 80, 110, 155, 206, 266, 300, 318, 339, 408, 448, 496, 530, 557, 599, 733, 786, 814, 820, 851, 893, 942, 959, 1004, 1056, 1091, 1128, 1145, 1153, 1191, 1210, 1229, 1236, 1254, 1289, 1297, 1400, 1422, 1453, 1458, 1477, 1489, 1520, 3059, 3122, 3138, 3145, 3151, 3189, 3222, 3234, 3247, 3600
Zero-point energy: 415 kJ/mol
Entropy at 298.15 K (vibrations below 60 cm^-1 counted as 60): 443.6 J/(mol K)
Rotational constants (GHz): 1.008, 0.636, 0.447

20
O=S(=O)(CC1CC1)NCBr
C -0.50 0.64 -1.75
Br 0.48 2.47 1.56
C 1.84 1.02 1.69
H -2.40 -0.09 -2.66
H -1.59 -1.56 0.75
S 0.68 -1.29 1.02
C -1.95 0.24 -1.74
C -0.92 -0.65 -1.10
C -0.91 -0.78 0.40
H 2.78 1.55 1.55
H -1.16 0.16 0.90
N 1.71 -0.03 0.76
H -0.67 -1.56 -1.62
O 0.58 -1.42 2.44
H -2.61 0.79 -1.08
O 1.14 -2.34 0.19
H 1.74 0.65 2.70
H 1.91 0.16 -0.21
H -0.21 1.46 -1.11
H 0.03 0.58 -2.69

N=C(CCl)CC(=O)O, C4H6ClNO2:

Frequencies (harmonic, cm-1): 33, 86, 98, 170, 288, 347, 403, 430, 567, 613, 700, 791, 800, 886, 897, 922, 981, 994, 1057, 1191, 1248, 1269, 1294, 1320, 1415, 1448, 1464, 1504, 1725, 1830, 3046, 3080, 3109, 3136, 3331, 3473
Zero-point energy: 275 kJ/mol
Entropy at 298.15 K (vibrations below 60 cm^-1 counted as 60): 381.0 J/(mol K)
Rotational constants (GHz): 5.481, 0.717, 0.643

14
N=C(CCl)CC(=O)O
O -1.16 -2.05 0.99
H 0.62 1.82 -1.38
H -0.53 -0.61 -1.56
C -0.34 -2.08 -0.05
H -1.29 -1.11 1.27
C 0.81 1.65 -0.33
O 0.04 -3.10 -0.55
H 1.10 -0.87 -1.00
Cl 0.55 3.16 0.54
C 0.08 -0.74 -0.66
C -0.05 0.51 0.17
H -0.84 1.48 1.60
H 1.86 1.38 -0.21
N -0.84 0.56 1.16

O=C(NC[N+](=O)[O-])OCCO, C4H8N2O5:

Frequencies (harmonic, cm-1): 33, 46, 48, 75, 97, 172, 226, 316, 336, 353, 406, 493, 531, 541, 568, 595, 710, 716, 798, 834, 896, 939, 955, 1063, 1102, 1118, 1138, 1235, 1258, 1284, 1314, 1315, 1363, 1394, 1409, 1416, 1468, 1473, 1488, 1507, 1561, 1635, 1785, 3004, 3080, 3091, 3127, 3151, 3199, 3647, 3748
Zero-point energy: 383 kJ/mol
Entropy at 298.15 K (vibrations below 60 cm^-1 counted as 60): 444.7 J/(mol K)
Rotational constants (GHz): 2.834, 0.510, 0.488

19
O=C(NC[N+](=O)[O-])OCCO
O -0.73 0.30 1.04
N 2.05 1.94 -1.61
N -0.20 1.38 -0.82
H -0.50 2.19 -0.29
H 0.69 0.66 -2.53
C 0.60 1.57 -1.96
C -1.44 -2.03 1.49
O 2.79 2.06 -2.57
C -0.08 0.21 -0.12
H -0.24 -2.43 0.04
H -2.36 -1.66 1.01
O 0.51 -0.76 -0.53
H 0.43 -1.11 2.03
H -1.74 -2.59 2.38
H -0.99 -0.45 2.87
O 2.34 2.10 -0.45
C -0.62 -0.84 1.93
O -0.76 -2.94 0.67
H 0.25 2.39 -2.58